Computed conformers (gas phase, atoms numbered as in the SMILES, hydrogens last, ±0.4 kJ/mol)

CC#CCC[C@H](Br)C=O:

conformer: shape, relative energy (kJ/mol)
1: C3-C4-C5-C6 -57°; C4-C5-C6-Br7 -66°; C5-C6-C8-O9 -4°, 0.0
2: C3-C4-C5-C6 -58°; C4-C5-C6-Br7 -64°; C5-C6-C8-O9 -115°, 2.8
3: C3-C4-C5-C6 -60°; C4-C5-C6-Br7 -171°; C5-C6-C8-O9 -138°, 4.6
4: C3-C4-C5-C6 57°; C4-C5-C6-Br7 55°; C5-C6-C8-O9 -71°, 5.2
5: C3-C4-C5-C6 -178°; C4-C5-C6-Br7 -66°; C5-C6-C8-O9 -4°, 5.9

COC(=O)c1cccnc1C(C)(C)[Si](C)(C)C:

1: C1-O2-C3-O4 -1°; O2-C3-C5-C6 65°; N9-C10-C11-C12 -165°; C10-C11-Si14-C15 162°, 0.0
2: C1-O2-C3-O4 4°; O2-C3-C5-C6 -103°; N9-C10-C11-C12 -167°; C10-C11-Si14-C15 162°, 1.5
3: C1-O2-C3-O4 0°; O2-C3-C5-C6 -56°; N9-C10-C11-C12 -96°; C10-C11-Si14-C15 168°, 1.7
4: C1-O2-C3-O4 3°; O2-C3-C5-C6 -119°; N9-C10-C11-C12 89°; C10-C11-Si14-C15 78°, 2.4

O=C1OC[C@H](CCO)[C@H]1S:

1: C4-C5-C6-C7 69°; C5-C6-C7-O8 -63°; C6-C7-O8-H18 -179°; C5-C9-S10-H20 150°, 0.0
2: C4-C5-C6-C7 -177°; C5-C6-C7-O8 77°; C6-C7-O8-H18 -88°; C5-C9-S10-H20 170°, 1.1
3: C4-C5-C6-C7 -52°; C5-C6-C7-O8 -67°; C6-C7-O8-H18 164°; C5-C9-S10-H20 162°, 2.8
4: C4-C5-C6-C7 66°; C5-C6-C7-O8 -64°; C6-C7-O8-H18 -76°; C5-C9-S10-H20 149°, 3.1
5: C4-C5-C6-C7 178°; C5-C6-C7-O8 -176°; C6-C7-O8-H18 -177°; C5-C9-S10-H20 148°, 5.7